Electron affinities of radicals, calculated (isolated molecules, 298.15 K, ±0.5 kcal/mol)

radical                         anion                            electron affinity (kcal/mol)
[CH2]C(=O)Oc1cc(C(C)(C)C)ccn1   [CH2-]C(=O)Oc1cc(C(C)(C)C)ccn1   52.7
[CH2]C(=O)Oc1cc(C=O)ccn1        [CH2-]C(=O)Oc1cc(C=O)ccn1        59.5
[CH2]C(=O)Oc1cc(CN)ccn1         [CH2-]C(=O)Oc1cc(CN)ccn1         54.1
CC(=O)Oc1cc(C[NH])ccn1          CC(=O)Oc1cc(C[NH-])ccn1          33.5
[CH2]C(=O)Oc1cc(CO)ccn1         [CH2-]C(=O)Oc1cc(CO)ccn1         55.4
CC(=O)Oc1cc(C[O])ccn1           CC(=O)Oc1cc(C[O-])ccn1           59.9
[CH2]C(=O)Oc1cc(Cc2ccccc2)ccn1  [CH2-]C(=O)Oc1cc(Cc2ccccc2)ccn1  54.9
[CH2]C(=O)Oc1cc(F)ccn1          [CH2-]C(=O)Oc1cc(F)ccn1          56.7
[CH2]C(=O)Oc1cc(N)ccn1          [CH2-]C(=O)Oc1cc(N)ccn1          51.4
CC(=O)Oc1cc([NH])ccn1           CC(=O)Oc1cc([NH-])ccn1           61.4
[CH2]C(=O)Oc1cc(S)ccn1          [CH2-]C(=O)Oc1cc(S)ccn1          56.1
CC(=O)Oc1cc([S])ccn1            CC(=O)Oc1cc([S-])ccn1            72.3